# Computed tautomeric equilibria (isolated molecules, 298.15 K, ±0.018 eV)

tautomer A: tautomer B; ΔH (A to B) (eV); ΔG (A to B) (eV)
- CC(O)=CC(=O)C1CC1: CC(=O)CC(=O)C1CC1; 0.180; 0.121
- C=C(O)C=C(O)C1CC1: CC(=O)CC(=O)C1CC1; -0.799; -0.845
- C=C(O)CC(O)=C1CC1: CC(=O)CC(=O)C1CC1; -1.452; -1.482
- CC(=O)CC(O)=C1CC1: CC(=O)CC(=O)C1CC1; -0.970; -0.980
- C=C(O)CC(=O)Cl: CC(=O)CC(=O)Cl; -0.459; -0.506
- C=C(O)C=C(O)Cl: CC(=O)CC(=O)Cl; -0.969; -1.030
- CC(O)=CC(=O)Cl: CC(=O)CC(=O)Cl; 0.157; 0.095
- CC(=O)C=C(O)Cl: CC(=O)CC(=O)Cl; -0.145; -0.194
- CC(O)=CC(=O)N(C)C: CC(=O)CC(=O)N(C)C; 0.084; 0.052
- C=C(O)C=C(O)N(C)C: CC(=O)CC(=O)N(C)C; -1.195; -1.256
- CC(=O)C=C(O)N(C)C: CC(=O)CC(=O)N(C)C; -0.078; -0.097
- C=C(O)CC(=O)N(C)C: CC(=O)CC(=O)N(C)C; -0.442; -0.471
- CC(O)=CC(=O)[N+](=O)[O-]: CC(=O)CC(=O)[N+](=O)[O-]; 0.153; 0.111
- C=C(O)C=C(O)[N+](=O)[O-]: CC(=O)CC(=O)[N+](=O)[O-]; -0.611; -0.670
- CC(=O)C=C(O)[N+](=O)[O-]: CC(=O)CC(=O)[N+](=O)[O-]; -0.472; -0.496
- C=C(O)CC(=O)[N+](=O)[O-]: CC(=O)CC(=O)[N+](=O)[O-]; -0.523; -0.560
- CC(C)C(=O)C=CO: CC(C)C(=O)CC=O; 0.190; 0.142
- CC(C)=C(O)CC=O: CC(C)C(=O)CC=O; -0.392; -0.393
- CC(C)C(O)=CC=O: CC(C)C(=O)CC=O; 0.179; 0.125
- CC(C)=C(O)C=CO: CC(C)C(=O)CC=O; -0.522; -0.520
- CCC(=O)C=C(N)O: CCC(=O)CC(N)=O; -0.195; -0.226
- CCC(=O)CC(=N)O: CCC(=O)CC(N)=O; -0.583; -0.575
- CCC(O)=CC(N)=O: CCC(=O)CC(N)=O; 0.020; 0.028